Conformers of COCN(C)/C=C/[C@H]1CO1 (computed, gas phase, atoms numbered as in the SMILES, hydrogens last, from a machine-learned potential, ±0.1 kcal/mol)

conformer: shape | energy above the lowest (kcal/mol)
1: C1-O2-C3-N4 67°; O2-C3-N4-C5 61°; C3-N4-C6-C7 157°; C6-C7-C8-C9 -69° | 0.00
2: C1-O2-C3-N4 -67°; O2-C3-N4-C5 -61°; C3-N4-C6-C7 -160°; C6-C7-C8-C9 -73° | 0.17
3: C1-O2-C3-N4 179°; O2-C3-N4-C5 -69°; C3-N4-C6-C7 -154°; C6-C7-C8-C9 -72° | 1.27
4: C1-O2-C3-N4 -180°; O2-C3-N4-C5 67°; C3-N4-C6-C7 153°; C6-C7-C8-C9 -71° | 1.28